# Conformers, calculated (gas phase, atoms numbered as in the SMILES, hydrogens last, ±0.004 eV)

## O=C([C@@H]1CCC[C@@H]2CCC[C@@H]3CCCC[C@]32S1)[C@@H]1C[C@@H]1[N+](=O)[O-]

conformer,shape,energy above the lowest (eV)
1,O1-C2-C3-C4 13°; O1-C2-C18-C19 6°; C19-C20-N21-O22 -146°; C6 on C7 equatorial; C12 on C11 equatorial; C15 on C16 equatorial; S17 on C16 axial; C10 on C11 equatorial; S17 on C16 axial; C7 on C16 equatorial,0.000
2,O1-C2-C3-C4 15°; O1-C2-C18-C19 24°; C19-C20-N21-O22 -145°; C6 on C7 equatorial; C12 on C11 equatorial; C15 on C16 equatorial; S17 on C16 axial; C10 on C11 equatorial; S17 on C16 axial; C7 on C16 equatorial,0.004
3,O1-C2-C3-C4 -99°; O1-C2-C18-C19 18°; C19-C20-N21-O22 33°; C6 on C7 equatorial; C12 on C11 equatorial; C15 on C16 equatorial; S17 on C16 axial; C10 on C11 equatorial; S17 on C16 axial; C7 on C16 equatorial,0.039
4,O1-C2-C3-C4 16°; O1-C2-C18-C19 10°; C19-C20-N21-O22 39°; C6 on C7 equatorial; C12 on C11 equatorial; C15 on C16 equatorial; S17 on C16 axial; C10 on C11 equatorial; S17 on C16 axial; C7 on C16 equatorial,0.045
5,O1-C2-C3-C4 -113°; O1-C2-C18-C19 21°; C19-C20-N21-O22 29°; C6 on C7 equatorial; C12 on C11 equatorial; C15 on C16 equatorial; S17 on C16 axial; C10 on C11 equatorial; S17 on C16 axial; C7 on C16 equatorial,0.070

## O=C([C@@H]1CCC[C@H]2CCC[C@@H]3CCCC[C@@]23S1)[C@@H]1C[C@@H]1[N+](=O)[O-]

conformer,shape,energy above the lowest (eV)
1,O1-C2-C3-C4 13°; O1-C2-C18-C19 13°; C19-C20-N21-O22 40°,0.000
2,O1-C2-C3-C4 -111°; O1-C2-C18-C19 21°; C19-C20-N21-O22 32°,0.066
3,O1-C2-C3-C4 109°; O1-C2-C18-C19 154°; C19-C20-N21-O22 -32°,0.102
4,O1-C2-C3-C4 80°; O1-C2-C18-C19 20°; C19-C20-N21-O22 -147°,0.121

## O=C(C1CCCCC1)C1CCCCC1

conformer,shape,energy above the lowest (eV)
1,O1-C2-C3-C4 -135°; O1-C2-C9-C10 96°; C2 on C3 equatorial; C2 on C9 equatorial,0.000
2,O1-C2-C3-C4 -31°; O1-C2-C9-C10 -26°,0.029
3,O1-C2-C3-C4 -13°; O1-C2-C9-C10 64°,0.045
4,O1-C2-C3-C4 79°; O1-C2-C9-C10 -15°,0.053
5,O1-C2-C3-C4 63°; O1-C2-C9-C10 -119°,0.086

## O=C(C1CCCCC1)[C@@H]1NCC[C@@H]2CCOC[C@@H]21

conformer,shape,energy above the lowest (eV)
1,O1-C2-C3-C4 84°; O1-C2-C9-N10 -164°,0.000
2,O1-C2-C3-C4 112°; O1-C2-C9-N10 148°,0.009
3,O1-C2-C3-C4 14°; O1-C2-C9-N10 -15°,0.013
4,O1-C2-C3-C4 18°; O1-C2-C9-N10 28°,0.024
5,O1-C2-C3-C4 24°; O1-C2-C9-N10 26°,0.026

## O=C(C1CCCCCC1)[C@@H]1CNCCc2nnsc2C1

conformer,shape,energy above the lowest (eV)
1,O1-C2-C3-C4 -7°; O1-C2-C10-C11 130°,0.000
2,O1-C2-C3-C4 -74°; O1-C2-C10-C11 123°,0.018
3,O1-C2-C3-C4 -46°; O1-C2-C10-C11 115°,0.070
4,O1-C2-C3-C4 -53°; O1-C2-C10-C11 2°,0.088
5,O1-C2-C3-C4 107°; O1-C2-C10-C11 64°,0.092

## O=C([C@@H]1CCCCN1)[C@@]12CCN[C@H]1COCC2

conformer,shape,energy above the lowest (eV)
1,O1-C2-C3-C4 60°; O1-C2-C9-C10 91°,0.000
2,O1-C2-C3-C4 7°; O1-C2-C9-C10 -155°; C2 on C3 equatorial; C2 on C9 axial; C10 on C9 equatorial; N12 on C13 equatorial,0.018
3,O1-C2-C3-C4 67°; O1-C2-C9-C10 121°,0.070
4,O1-C2-C3-C4 25°; O1-C2-C9-C10 54°; hydrogen bond N12-H···N8 2.14 Å,0.096